Conformers, computed (gas phase, atoms numbered as in the SMILES, hydrogens last, ±0.4 kJ/mol)

C=Cc1cc2ccc(CC)c(C(C)C)c2s1:

conformer: shape | ΔE (kJ/mol)
1: C1-C2-C3-C4 180°; C7-C8-C9-C10 98°; C8-C11-C12-C13 120° | 0.00
2: C1-C2-C3-C4 179°; C7-C8-C9-C10 76°; C8-C11-C12-C13 57° | 4.14
3: C1-C2-C3-C4 180°; C7-C8-C9-C10 1°; C8-C11-C12-C13 -119° | 5.52
4: C1-C2-C3-C4 9°; C7-C8-C9-C10 98°; C8-C11-C12-C13 -114° | 7.61
5: C1-C2-C3-C4 -179°; C7-C8-C9-C10 21°; C8-C11-C12-C13 79° | 10.10

C=Cc1cc2ccc(CN)cc2c(N)n1:

1: C1-C2-C3-C4 180°; C7-C8-C9-N10 163°; C8-C9-N10-H24 -71°; C12-C13-N14-H27 -167° | 0.00
2: C1-C2-C3-C4 -179°; C7-C8-C9-N10 52°; C8-C9-N10-H24 -176°; C12-C13-N14-H27 -168° | 0.55
3: C1-C2-C3-C4 180°; C7-C8-C9-N10 -74°; C8-C9-N10-H24 -54°; C12-C13-N14-H27 -168° | 2.09
4: C1-C2-C3-C4 6°; C7-C8-C9-N10 163°; C8-C9-N10-H24 -69°; C12-C13-N14-H27 -167° | 6.93
5: C1-C2-C3-C4 11°; C7-C8-C9-N10 -73°; C8-C9-N10-H24 62°; C12-C13-N14-H27 -34° | 8.94

C=Cc1cc2ccc(S(N)(=O)=O)cc2cc1OCCNN:

1: C1-C2-C3-C4 29°; C7-C8-S9-N10 74°; C8-S9-N10-H28 105°; C15-C16-O17-C18 1°; C16-O17-C18-C19 178° | 0.00
2: C1-C2-C3-C4 33°; C7-C8-S9-N10 -72°; C8-S9-N10-H28 -105°; C15-C16-O17-C18 1°; C16-O17-C18-C19 -179° | 0.59
3: C1-C2-C3-C4 -29°; C7-C8-S9-N10 72°; C8-S9-N10-H28 -131°; C15-C16-O17-C18 -1°; C16-O17-C18-C19 -79° | 1.92
4: C1-C2-C3-C4 35°; C7-C8-S9-N10 71°; C8-S9-N10-H28 -130°; C15-C16-O17-C18 2°; C16-O17-C18-C19 179° | 6.13